Conformers (computed, gas phase, atoms numbered as in the SMILES, hydrogens last, machine-learned potential, ±0.4 kJ/mol):

C=Cc1cc2cccc(SC)c2[nH]1:

conformer: shape, relative energy (kJ/mol)
1: C1-C2-C3-C4 -178°; C8-C9-S10-C11 96°, 0.0
2: C1-C2-C3-C4 1°; C8-C9-S10-C11 94°, 6.3
3: C1-C2-C3-C4 -1°; C8-C9-S10-C11 -1°, 9.1

N#C[C@](N)(CCO)C1CCC1:

1: C2-C3-N4-H12 175°; C2-C3-C5-C6 59°; C3-C5-C6-O7 71°; C5-C6-O7-H18 -56°; C2-C3-C8-C9 -67°; hydrogen bond O7-H···N4 2.07 Å, 0.0
2: C2-C3-N4-H12 175°; C2-C3-C5-C6 60°; C3-C5-C6-O7 71°; C5-C6-O7-H18 -57°; C2-C3-C8-C9 -168°; hydrogen bond O7-H···N4 2.07 Å, 4.3
3: C2-C3-N4-H12 61°; C2-C3-C5-C6 -172°; C3-C5-C6-O7 -58°; C5-C6-O7-H18 -62°; C2-C3-C8-C9 -51°; hydrogen bond N4-H···O7 2.22 Å, 5.4
4: C2-C3-N4-H12 58°; C2-C3-C5-C6 60°; C3-C5-C6-O7 72°; C5-C6-O7-H18 -57°; C2-C3-C8-C9 171°; hydrogen bond O7-H···N4 2.06 Å, 5.5
5: C2-C3-N4-H12 56°; C2-C3-C5-C6 -54°; C3-C5-C6-O7 -75°; C5-C6-O7-H18 -180°; C2-C3-C8-C9 -72°, 5.7

C1CC[C@]23N[C@H]2SCC[C@H]3C1:

1: differs in other angles, 0.0
2: differs in other angles, 14.9
3: differs in other angles, 22.5

C1CC[C@]23N[C@H]2SCC[C@@H]3C1:

1: differs in other angles, 0.0
2: differs in other angles, 11.2
3: differs in other angles, 17.2
4: differs in other angles, 22.5

CN(C)/C=C/[C@H](O)c1ccco1:

1: C1-N2-C4-C5 147°; C4-C5-C6-O7 -115°; C5-C6-O7-H22 39°; C5-C6-C8-C9 109°, 0.0
2: C1-N2-C4-C5 -9°; C4-C5-C6-O7 -119°; C5-C6-O7-H22 39°; C5-C6-C8-C9 109°, 0.1
3: C1-N2-C4-C5 -9°; C4-C5-C6-O7 -122°; C5-C6-O7-H22 -164°; C5-C6-C8-C9 -11°, 0.5
4: C1-N2-C4-C5 148°; C4-C5-C6-O7 132°; C5-C6-O7-H22 -58°; C5-C6-C8-C9 -111°, 0.8
5: C1-N2-C4-C5 146°; C4-C5-C6-O7 -116°; C5-C6-O7-H22 -164°; C5-C6-C8-C9 -13°, 1.1

CN(C)/C=C\[C@H](O)c1ccco1:

1: C1-N2-C4-C5 107°; C4-C5-C6-O7 22°; C5-C6-O7-H22 -26°; C5-C6-C8-C9 -120°, 0.0
2: C1-N2-C4-C5 -138°; C4-C5-C6-O7 25°; C5-C6-O7-H22 -27°; C5-C6-C8-C9 123°, 0.3
3: C1-N2-C4-C5 -139°; C4-C5-C6-O7 20°; C5-C6-O7-H22 -20°; C5-C6-C8-C9 120°, 0.4
4: C1-N2-C4-C5 -86°; C4-C5-C6-O7 -27°; C5-C6-O7-H22 25°; C5-C6-C8-C9 117°, 3.4
5: C1-N2-C4-C5 14°; C4-C5-C6-O7 -156°; C5-C6-O7-H22 -170°; C5-C6-C8-C9 -9°, 4.7